Conformers, computed (gas phase, atoms numbered as in the SMILES, hydrogens last, machine-learned potential, ±0.4 kJ/mol)

**CC(=O)NC1(CCCc2nncs2)Cc2nn[nH]c2C1**

{"conformer": "1", "shape": "C1-C2-N4-C5 179°; C2-N4-C5-C6 -180°; N4-C5-C6-C7 -64°; C5-C6-C7-C8 146°; C6-C7-C8-C9 -71°; hydrogen bond N4-H···N10 2.07 Å", "energy_above_the_lowest_kj_per_mol": 0.0}
{"conformer": "2", "shape": "C1-C2-N4-C5 178°; C2-N4-C5-C6 -176°; N4-C5-C6-C7 -78°; C5-C6-C7-C8 60°; C6-C7-C8-C9 66°; hydrogen bond N4-H···N10 2.02 Å", "energy_above_the_lowest_kj_per_mol": 4.4}
{"conformer": "3", "shape": "C1-C2-N4-C5 177°; C2-N4-C5-C6 -63°; N4-C5-C6-C7 -60°; C5-C6-C7-C8 148°; C6-C7-C8-C9 -66°", "energy_above_the_lowest_kj_per_mol": 7.6}
{"conformer": "4", "shape": "C1-C2-N4-C5 -179°; C2-N4-C5-C6 -62°; N4-C5-C6-C7 -57°; C5-C6-C7-C8 -146°; C6-C7-C8-C9 63°", "energy_above_the_lowest_kj_per_mol": 12.2}
{"conformer": "5", "shape": "C1-C2-N4-C5 177°; C2-N4-C5-C6 -62°; N4-C5-C6-C7 -59°; C5-C6-C7-C8 148°; C6-C7-C8-C9 -66°", "energy_above_the_lowest_kj_per_mol": 13.8}

**CC(=O)N[C@@]1(CCO)CNC[C@@H]2SC[C@H](C(C)C)[C@@H]21**

{"conformer": "1", "shape": "C1-C2-N4-C5 172°; C2-N4-C5-C6 -177°; N4-C5-C6-C7 67°; C5-C6-C7-O8 -65°; C6-C7-O8-H28 -177°; N4 on C5 equatorial; C6 on C5 axial; S13 on C12 axial; C15 on C19 equatorial; hydrogen bond N4-H···O8 2.02 Å", "energy_above_the_lowest_kj_per_mol": 0.0}
{"conformer": "2", "shape": "C1-C2-N4-C5 179°; C2-N4-C5-C6 -176°; N4-C5-C6-C7 74°; C5-C6-C7-O8 83°; C6-C7-O8-H28 -15°; N4 on C5 equatorial; C6 on C5 axial; S13 on C12 axial; C15 on C19 equatorial; hydrogen bond O8-H···N10 1.99 Å", "energy_above_the_lowest_kj_per_mol": 2.4}
{"conformer": "3", "shape": "C1-C2-N4-C5 178°; C2-N4-C5-C6 78°; N4-C5-C6-C7 -50°; C5-C6-C7-O8 -62°; C6-C7-O8-H28 85°; N4 on C5 axial; C6 on C5 equatorial; S13 on C12 equatorial; C15 on C19 axial; hydrogen bond O8-H···O3 1.87 Å", "energy_above_the_lowest_kj_per_mol": 14.0}
{"conformer": "4", "shape": "C1-C2-N4-C5 176°; C2-N4-C5-C6 -53°; N4-C5-C6-C7 -51°; C5-C6-C7-O8 -173°; C6-C7-O8-H28 -63°; N4 on C5 axial; C6 on C5 equatorial; S13 on C12 equatorial; C15 on C19 axial", "energy_above_the_lowest_kj_per_mol": 23.3}